# Geometry and vibrations (computed, isolated molecules, Å, at the energy minimum)

## C=C[C@@H](CCl)C[C@@H](C=C)c1ccc(N)cc1, C14H18ClN

Harmonic vibrations (cm^-1): 25, 32, 51, 60, 67, 100, 119, 149, 174, 196, 222, 265, 267, 300, 322, 352, 392, 396, 408, 417, 486, 515, 545, 578, 638, 652, 663, 673, 744, 776, 810, 829, 835, 844, 854, 881, 926, 944, 945, 951, 972, 990, 1023, 1026, 1032, 1034, 1070, 1091, 1097, 1134, 1143, 1170, 1184, 1198, 1226, 1257, 1265, 1286, 1303, 1314, 1328, 1331, 1346, 1352, 1364, 1375, 1397, 1455, 1464, 1472, 1489, 1500, 1556, 1633, 1656, 1673, 1686, 1690, 3020, 3026, 3068, 3080, 3087, 3128, 3140, 3145, 3148, 3150, 3162, 3165, 3179, 3183, 3234, 3236, 3565, 3666
Zero-point energy: 180.6 kcal/mol
Entropy at 298.15 K (vibrations below 60 cm^-1 counted as 60): 551.2 J/(mol K)
Rotational constants (GHz): 0.768, 0.224, 0.206

34
C=C[C@@H](CCl)C[C@@H](C=C)c1ccc(N)cc1 C14H18ClN
H 2.274 3.220 -1.747
H -1.674 -3.788 1.353
C 2.065 2.642 -0.855
H -0.364 -1.710 -2.460
H 1.311 0.586 2.308
C 1.519 1.159 1.413
H -3.902 -0.312 -0.381
C -1.158 -0.316 -0.335
C 0.290 -0.605 0.069
C 0.591 -1.994 -2.039
Cl -3.375 -1.069 -2.538
H 1.059 1.092 -1.926
N 3.158 4.343 0.490
H -2.686 -0.952 1.921
H 2.552 2.701 2.492
H -1.522 0.521 0.268
C 1.007 -1.562 -0.848
C 1.372 1.445 -0.952
H -1.190 0.015 -1.374
C 2.223 2.353 1.521
H -1.686 -2.396 -0.604
H 3.756 4.422 1.296
C 2.504 3.110 0.385
H 0.278 -1.057 1.067
C 1.081 0.683 0.181
C -2.309 -1.780 1.326
C -2.058 -2.947 1.917
C -3.469 -1.236 -0.757
C -2.104 -1.504 -0.135
H -4.152 -2.058 -0.566
H 1.980 -1.883 -0.490
H 1.210 -2.654 -2.630
H -2.226 -3.091 2.975
H 3.643 4.621 -0.346

## C=C[C@@H](CCl)C[C@H](C=C)c1ccc(N)cc1, C14H18ClN

Harmonic vibrations (cm^-1): 22, 28, 40, 68, 72, 82, 105, 144, 157, 207, 220, 265, 268, 291, 341, 349, 380, 389, 414, 418, 460, 498, 538, 580, 638, 652, 670, 673, 739, 767, 778, 828, 840, 846, 853, 896, 930, 944, 946, 956, 969, 976, 1016, 1021, 1032, 1053, 1071, 1089, 1115, 1133, 1144, 1163, 1185, 1200, 1228, 1250, 1278, 1283, 1304, 1313, 1320, 1325, 1346, 1350, 1354, 1379, 1390, 1458, 1463, 1473, 1489, 1494, 1557, 1633, 1657, 1674, 1688, 1690, 3024, 3042, 3056, 3079, 3086, 3125, 3135, 3142, 3144, 3146, 3164, 3166, 3180, 3183, 3233, 3234, 3564, 3665
Zero-point energy: 180.5 kcal/mol
Entropy at 298.15 K (vibrations below 60 cm^-1 counted as 60): 552.8 J/(mol K)
Rotational constants (GHz): 0.516, 0.307, 0.265

34
C=C[C@@H](CCl)C[C@H](C=C)c1ccc(N)cc1 C14H18ClN
C 0.264 -0.947 -0.936
H 0.213 1.752 -1.484
C 1.696 -0.511 -0.598
N -3.647 2.946 0.623
C 1.896 -0.185 0.882
H -1.992 -1.306 0.532
H -1.478 3.400 -0.843
H 2.383 -1.312 -0.887
C 1.685 -1.403 1.734
H -4.565 2.572 0.798
H 0.299 -0.414 -3.076
C -2.713 1.991 0.207
H -3.692 0.348 1.183
H 0.109 -0.669 2.922
H 4.059 -0.348 0.811
H 3.437 0.543 2.213
C -1.598 2.366 -0.544
H 1.177 0.581 1.182
H -0.174 -2.628 -3.967
H 0.045 -1.865 -0.383
H -0.261 -3.312 -2.252
C 3.296 0.348 1.154
H 1.964 0.362 -1.196
H 2.327 -2.254 1.522
C -0.105 -2.460 -2.902
H 0.660 -2.399 3.283
C -0.642 1.427 -0.905
C -0.761 0.089 -0.528
C -2.839 0.657 0.592
C 0.154 -1.253 -2.403
Cl 3.603 1.898 0.314
H -3.695 3.757 0.028
C 0.772 -1.496 2.700
C -1.875 -0.274 0.225

## CO[C@@](O)(CO)CC(=O)O, C5H10O5

Harmonic vibrations (cm^-1): 46, 83, 121, 128, 140, 204, 226, 268, 347, 374, 404, 431, 442, 520, 561, 607, 640, 668, 760, 794, 888, 924, 949, 1056, 1082, 1102, 1115, 1128, 1191, 1213, 1227, 1260, 1288, 1325, 1367, 1403, 1411, 1454, 1473, 1487, 1501, 1514, 1527, 1816, 3042, 3084, 3093, 3119, 3146, 3152, 3154, 3740, 3764, 3819
Zero-point energy: 102.3 kcal/mol
Entropy at 298.15 K (vibrations below 60 cm^-1 counted as 60): 426.9 J/(mol K)
Rotational constants (GHz): 1.870, 1.039, 0.841

20
CO[C@@](O)(CO)CC(=O)O C5H10O5
O -0.440 2.126 1.647
H -0.867 -1.132 2.098
H -1.498 0.678 -1.070
H -2.098 0.359 0.562
H -0.433 -2.465 -0.159
H 0.614 -0.156 2.046
H 0.128 3.474 -0.084
O -0.263 2.700 -0.509
O 1.027 -0.310 -0.441
C -1.210 0.580 -0.026
H 0.553 -0.935 -2.363
H 2.093 -0.076 -2.135
C 1.046 -0.112 -1.849
C -0.242 -0.594 0.115
C 0.064 -0.960 1.562
C -0.608 1.859 0.486
O 0.781 -2.184 1.584
O -0.856 -1.676 -0.522
H 0.572 0.831 -2.122
H 1.636 -2.006 1.181

## C[Si](C)(C)CC[N+](=O)[O-], C5H13NO2Si

Harmonic vibrations (cm^-1): 14, 46, 58, 93, 147, 162, 165, 178, 188, 192, 240, 249, 298, 474, 598, 651, 665, 678, 686, 706, 708, 759, 784, 808, 860, 865, 884, 938, 958, 1058, 1202, 1217, 1293, 1293, 1301, 1308, 1363, 1415, 1459, 1459, 1460, 1463, 1472, 1475, 1477, 1488, 1612, 3027, 3028, 3030, 3034, 3087, 3097, 3108, 3110, 3112, 3112, 3114, 3115, 3168
Zero-point energy: 112.9 kcal/mol
Entropy at 298.15 K (vibrations below 60 cm^-1 counted as 60): 471.0 J/(mol K)
Rotational constants (GHz): 2.407, 0.623, 0.601

22
C[Si](C)(C)CC[N+](=O)[O-] C5H13NO2Si
C 1.754 0.823 -0.338
Si -0.823 -0.343 0.034
H -1.608 -1.818 -1.785
H 1.388 -0.781 1.030
H -1.850 -0.543 2.279
N 3.083 1.146 0.270
H -0.117 -1.013 -2.258
H -2.754 -1.472 1.086
C -1.750 -1.194 1.410
H 1.337 1.775 -0.654
H -0.065 -2.386 -1.153
O 3.197 2.225 0.832
H -1.215 1.711 -1.315
C 0.882 0.125 0.688
H -1.240 -2.103 1.729
H 0.758 0.777 1.557
O 3.952 0.290 0.201
H -2.732 0.965 -0.834
C -1.724 1.205 -0.493
H -1.812 1.914 0.331
C -0.631 -1.493 -1.424
H 1.970 0.189 -1.193

## C#Cc1ccnc(/C=C/[C@@H]2CCN(C=O)N2)n1, C12H12N4O

Harmonic vibrations (cm^-1): 21, 40, 47, 72, 89, 108, 133, 145, 218, 232, 236, 274, 327, 344, 373, 384, 468, 481, 499, 559, 583, 612, 663, 666, 682, 693, 750, 780, 799, 842, 855, 881, 888, 923, 949, 967, 1004, 1005, 1007, 1009, 1037, 1087, 1110, 1117, 1155, 1171, 1200, 1217, 1240, 1260, 1271, 1304, 1312, 1330, 1338, 1349, 1362, 1370, 1404, 1429, 1468, 1498, 1507, 1536, 1592, 1610, 1716, 1748, 2176, 3032, 3054, 3062, 3072, 3114, 3131, 3149, 3178, 3190, 3226, 3449, 3459
Zero-point energy: 142.4 kcal/mol
Entropy at 298.15 K (vibrations below 60 cm^-1 counted as 60): 524.6 J/(mol K)
Rotational constants (GHz): 1.577, 0.149, 0.143

29
C#Cc1ccnc(/C=C/[C@@H]2CCN(C=O)N2)n1 C12H12N4O
C -3.976 0.369 2.409
H 4.430 -0.846 -1.530
H 0.515 1.120 0.711
H 2.894 0.181 0.878
N 3.378 0.907 -1.939
H -0.842 -1.240 -0.691
H 2.035 1.978 -0.971
C 1.607 -0.006 -0.843
H 2.875 -1.454 0.214
H -2.758 1.980 3.155
H 1.366 -0.786 -1.567
N 2.029 1.183 -1.605
C -6.077 -2.251 1.275
O 4.699 0.319 -3.693
N -1.763 0.914 1.709
C 3.681 0.821 -3.268
C -3.967 -0.683 1.498
C 0.427 0.294 0.012
H 4.825 0.492 -0.449
H -4.835 0.566 3.031
C -2.827 1.144 2.470
C -1.855 -0.120 0.859
C 2.862 -0.398 -0.046
H -6.926 -2.883 1.185
C -5.105 -1.544 1.364
C -0.709 -0.408 -0.013
C 4.014 -0.005 -0.978
N -2.907 -0.933 0.717
H 2.911 1.288 -3.894

## FC(F)(F)c1ccc(OCc2ccncc2)nc1, C12H9F3N2O

Harmonic vibrations (cm^-1): 12, 19, 25, 54, 83, 138, 169, 194, 243, 288, 299, 364, 382, 394, 407, 449, 478, 519, 526, 585, 612, 624, 639, 668, 678, 741, 765, 780, 804, 841, 850, 853, 887, 965, 979, 994, 1005, 1008, 1029, 1034, 1060, 1090, 1102, 1109, 1147, 1175, 1202, 1234, 1246, 1258, 1283, 1306, 1322, 1344, 1362, 1368, 1410, 1428, 1447, 1486, 1532, 1541, 1615, 1626, 1651, 1666, 3076, 3130, 3173, 3174, 3193, 3202, 3202, 3208, 3226
Zero-point energy: 122.9 kcal/mol
Entropy at 298.15 K (vibrations below 60 cm^-1 counted as 60): 510.7 J/(mol K)
Rotational constants (GHz): 0.842, 0.204, 0.186

27
FC(F)(F)c1ccc(OCc2ccncc2)nc1 C12H9F3N2O
F -3.643 -3.009 0.664
H 2.798 1.711 0.986
C -2.195 -1.295 1.343
C 2.111 0.078 -2.854
C 0.108 -1.542 1.928
C -1.169 -2.047 1.928
C 0.311 -0.286 1.334
F -4.048 -2.073 2.554
C 1.280 2.335 -1.612
H 1.081 2.165 1.012
F -4.444 -1.009 0.722
N -0.644 0.438 0.785
H -2.651 0.540 0.331
N 1.678 1.080 -3.623
H 0.918 3.249 -1.163
C -1.887 -0.069 0.792
H 2.523 -0.718 -0.901
H 0.942 -2.073 2.359
C 1.274 2.185 -2.993
C 1.798 1.421 0.673
H 0.918 2.989 -3.625
C -3.586 -1.839 1.317
H -1.382 -3.011 2.368
H 2.433 -0.815 -3.376
C 2.165 0.131 -1.467
C 1.737 1.286 -0.824
O 1.574 0.179 1.343